# Computed geometry and vibrations (isolated molecules, Å, at the energy minimum)

## FC(F)(F)[C@@](S)(Cc1sncc1Br)Cc1cncc2nnsc12, C12H8BrF3N4S3

Harmonic vibrations (cm^-1): 21, 44, 52, 61, 71, 82, 96, 125, 134, 148, 179, 187, 215, 220, 232, 261, 276, 281, 292, 319, 330, 363, 372, 408, 439, 475, 502, 515, 522, 544, 557, 583, 595, 621, 626, 632, 663, 705, 715, 756, 763, 773, 796, 812, 856, 870, 902, 902, 918, 929, 979, 1003, 1030, 1072, 1119, 1149, 1161, 1189, 1202, 1204, 1231, 1236, 1265, 1292, 1305, 1311, 1329, 1341, 1379, 1382, 1383, 1441, 1448, 1482, 1486, 1488, 1550, 1587, 1617, 2706, 3047, 3048, 3097, 3103, 3189, 3211, 3212
Zero-point energy: 508.5 kJ/mol
Entropy at 298.15 K (vibrations below 60 cm^-1 counted as 60): 628.4 J/(mol K)
Rotational constants (GHz): 0.249, 0.165, 0.149

31
C12H8BrF3N4S3
F 2.55 -1.37 1.41
C 2.02 -0.58 2.35
F 1.69 -1.36 3.38
F 3.01 0.23 2.76
C 0.83 0.22 1.80
S 0.24 1.32 3.14
C 1.33 1.02 0.59
C 0.31 1.84 -0.13
S -0.79 2.96 0.56
N -1.43 3.47 -0.87
C -0.85 2.84 -1.87
C 0.14 1.90 -1.49
Br 1.09 0.88 -2.74
C -0.38 -0.71 1.51
C -0.50 -1.30 0.13
C 0.32 -2.32 -0.35
N 0.24 -2.90 -1.57
C -0.71 -2.48 -2.39
C -1.62 -1.49 -2.01
N -2.66 -1.02 -2.78
N -3.36 -0.14 -2.20
S -2.79 0.22 -0.61
C -1.52 -0.90 -0.75
H 1.40 1.96 3.34
H 1.75 0.32 -0.13
H 2.15 1.66 0.92
H -1.16 3.04 -2.89
H -0.37 -1.51 2.26
H -1.28 -0.13 1.70
H 1.10 -2.72 0.29
H -0.77 -2.94 -3.37

## C/N=C(/C)c1ccc(C)cc1, C10H13N

Harmonic vibrations (cm^-1): 24, 48, 80, 138, 159, 184, 209, 271, 274, 343, 372, 411, 441, 505, 594, 603, 654, 666, 737, 818, 833, 857, 941, 967, 988, 1008, 1039, 1046, 1065, 1080, 1101, 1130, 1132, 1180, 1204, 1243, 1298, 1318, 1340, 1405, 1418, 1434, 1439, 1480, 1487, 1494, 1497, 1500, 1512, 1552, 1614, 1662, 1707, 3021, 3038, 3040, 3094, 3101, 3107, 3112, 3129, 3155, 3170, 3171, 3187, 3190
Zero-point energy: 538.4 kJ/mol
Entropy at 298.15 K (vibrations below 60 cm^-1 counted as 60): 440.1 J/(mol K)
Rotational constants (GHz): 2.339, 0.663, 0.580

24
C10H13N
C -1.20 -2.83 0.46
N 0.24 -2.90 0.29
C 0.93 -1.84 0.13
C 2.42 -1.97 0.00
C 0.38 -0.45 0.02
C 0.81 0.55 0.90
C 0.31 1.84 0.80
C -0.61 2.18 -0.20
C -1.13 3.58 -0.33
C -1.02 1.18 -1.08
C -0.54 -0.12 -0.97
H -1.68 -3.16 -0.46
H -1.49 -3.52 1.24
H -1.58 -1.83 0.71
H 2.92 -1.39 0.78
H 2.70 -3.02 0.09
H 2.76 -1.57 -0.95
H 1.52 0.31 1.68
H 0.63 2.59 1.50
H -2.13 3.59 -0.75
H -0.48 4.17 -0.98
H -1.15 4.08 0.64
H -1.73 1.42 -1.86
H -0.87 -0.88 -1.66